# Calculated proton affinities of CC(C)c1cncc(N(C)C)c1 (isolated molecules, 298.15 K, machine-learned potential, ±0.5 kcal/mol)

ion formed,atom,proton affinity (kcal/mol)
CC(C)c1c[nH+]cc(N(C)C)c1,N,236.6
CC(C)c1cncc([NH+](C)C)c1,N,222.1